# Geometry and vibrations of C1=C[C@H](Cc2ccccc2)CO1, C11H12O, calculated (isolated molecules, Å, at the energy minimum)

24
C11H12O
C -3.3047 -1.2882 -1.1420
C -2.7804 -1.2426 0.0806
C -1.3166 -0.9026 -0.0338
C -0.8422 0.2152 0.8984
C 0.6201 0.5189 0.7141
C 1.5879 -0.3710 1.1854
C 2.9399 -0.1287 0.9803
C 3.3485 1.0127 0.2966
C 2.3958 1.9062 -0.1764
C 1.0419 1.6590 0.0326
C -1.2339 -0.5134 -1.5206
O -2.4394 -0.9959 -2.1542
H -4.3034 -1.5420 -1.4580
H -3.2991 -1.4754 0.9954
H -0.7078 -1.7901 0.1659
H -1.0308 -0.0835 1.9316
H -1.4368 1.1104 0.7066
H 1.2769 -1.2586 1.7223
H 3.6751 -0.8273 1.3545
H 4.4001 1.2040 0.1378
H 2.7041 2.7974 -0.7048
H 0.3051 2.3623 -0.3340
H -0.3850 -0.9400 -2.0462
H -1.2154 0.5732 -1.6321

Frequencies (harmonic, cm-1): 39, 56, 63, 103, 213, 280, 331, 384, 411, 470, 541, 583, 629, 666, 712, 726, 762, 826, 846, 859, 872, 912, 919, 931, 966, 987, 1005, 1017, 1020, 1050, 1061, 1083, 1112, 1132, 1172, 1174, 1199, 1204, 1232, 1250, 1288, 1328, 1332, 1352, 1356, 1372, 1419, 1486, 1493, 1515, 1533, 1632, 1654, 1663, 3012, 3036, 3039, 3086, 3136, 3167, 3171, 3186, 3195, 3207, 3233, 3256
Zero-point energy: 532.0 kJ/mol
Entropy at 298.15 K (vibrations below 60 cm^-1 counted as 60): 422.4 J/(mol K)
Rotational constants (GHz): 2.547, 0.487, 0.459